Conformers of CC(=O)[C@H]1CCCCCN1, calculated (gas phase, atoms numbered as in the SMILES, hydrogens last, ±0.4 kJ/mol)

conformer: shape | energy above the lowest (kJ/mol)
1: C1-C2-C4-C5 81°; hydrogen bond N10-H···O3 2.15 Å | 0.0
2: C1-C2-C4-C5 53° | 0.5
3: C1-C2-C4-C5 155° | 4.1
4: C1-C2-C4-C5 -99° | 6.8
5: C1-C2-C4-C5 -97° | 8.8